Reaction energies, computed (isolated molecules, 298.15 K, ±3 kJ/mol)

reaction	type	heat of reaction (kJ/mol)
C=Cc1cccnc1N(C)C + ClCl ⇌ C=Cc1cc(Cl)cnc1N(C)C + Cl	chlorination of the aromatic ring	-119.3